Bonds broken and formed, calculated (isolated molecules, 298.15 K, bond dissociation enthalpies in kJ/mol, machine-learned potential, ±2 kJ/mol)

COCOC(=O)C(O)C(C)=O + N → CC(=O)C(O)C(=O)OCN + CO; broken C-O in COCOC(=O)C(O)C(C)=O 376.4, N-H in N 448.6; formed C-N in CC(=O)C(O)C(=O)OCN 382.4, O-H in CO 438.1; ΔH 825.0 - 820.5 = 4.5 kJ/mol

CC(C)(C)c1cc2ccccc2nc1CO + Cl → CC(C)(C)c1cc2ccc(Cl)cc2nc1CO + [H][H]; broken C-H in CC(C)(C)c1cc2ccccc2nc1CO 472.2, Cl-H in Cl 431.1; formed C-Cl in CC(C)(C)c1cc2ccc(Cl)cc2nc1CO 405.1, H-H in [H][H] 435.4; ΔH 903.3 - 840.5 = 62.8 kJ/mol

COC(=O)C(N)c1ccccc1 + ClCl → COC(=O)C(Cl)c1ccccc1 + NCl; broken C-N in COC(=O)C(N)c1ccccc1 293.7, Cl-Cl in ClCl 242.0; formed C-Cl in COC(=O)C(Cl)c1ccccc1 269.5, N-Cl in NCl 256.4; ΔH 535.7 - 525.9 = 9.8 kJ/mol